Calculated positions (Å), relaxed molecules. Atoms in the order of the SMILES, hydrogens last

Positions:
O1 0.124 -3.423 0.094
C2 0.512 -2.416 -0.446
O3 1.367 -2.406 -1.480
C4 0.103 -1.072 -0.044
C5 0.396 0.199 -0.494
C6 -0.344 1.064 0.340
Si7 -0.444 2.922 0.325
N8 -1.045 0.351 1.243
N9 -0.757 -0.921 0.989
H10 1.573 -3.329 -1.670
H11 1.050 0.456 -1.308
H12 0.431 3.396 -0.765
H13 0.022 3.477 1.606
H14 -1.826 3.366 0.075
H15 -1.164 -1.663 1.533

Bonds of each atom but hydrogen, with their lengths:
O1: C2 1.207
C2: O1 1.207, O3 1.342, C4 1.461
O3: C2 1.342, H10 0.965
C4: C2 1.461, C5 1.380, N9 1.353
C5: C4 1.380, C6 1.411, H11 1.075
C6: C5 1.411, Si7 1.861, N8 1.347
Si7: C6 1.861, H12 1.476, H13 1.472, H14 1.473
N8: C6 1.347, N9 1.329
N9: C4 1.353, N8 1.329, H15 1.006

Double bond: O1=C2
Aromatic bonds: C4:C5, C4:N9, C5:C6, C6:N8, N8:N9

SMILES: O=C(O)c1cc([SiH3])n[nH]1

Positions:
N1 2.871 -1.620 -0.925
C2 2.134 -0.491 -0.408
C3 0.630 -0.647 -0.413
O4 0.054 -1.634 -0.811
C5 -0.191 0.538 0.111
O6 0.367 1.560 0.438
C7 -1.686 0.354 0.145
C8 -2.363 1.401 0.986
F9 -2.070 1.190 2.295
F10 -3.709 1.282 0.852
H11 2.633 -2.455 -0.405
H12 2.593 -1.806 -1.880
H13 2.441 -0.274 0.617
H14 2.378 0.411 -0.972
H15 -1.939 -0.639 0.513
H16 -2.060 0.411 -0.879
H17 -2.080 2.421 0.738

Bonds of each atom but hydrogen, with their lengths:
N1: C2 1.444, H11 1.012, H12 1.012
C2: N1 1.444, C3 1.512, H13 1.092, H14 1.091
C3: C2 1.512, O4 1.210, C5 1.534
O4: C3 1.210
C5: C3 1.534, O6 1.209, C7 1.507
O6: C5 1.209
C7: C5 1.507, C8 1.504, H15 1.089, H16 1.092
C8: C7 1.504, F9 1.358, F10 1.358, H17 1.087
F9: C8 1.358
F10: C8 1.358

Double bonds: C3=O4, C5=O6

SMILES: NCC(=O)C(=O)CC(F)F